# Reaction enthalpies from bond strengths, computed (isolated molecules, 298.15 K, bond dissociation enthalpies in kJ/mol, ±2 kJ/mol)

COP(=O)(OC)OCC1CC1 + ammonia, N -> aminocyclopropane, NC1CC1 + trimethyl phosphate, COP(=O)(OC)OC; broken C-C in COP(=O)(OC)OCC1CC1 420.8, N-H in ammonia, N 448.6; formed C-N in aminocyclopropane, NC1CC1 400.2, C-H in trimethyl phosphate, COP(=O)(OC)OC 417.6; ΔH 869.4 - 817.8 = 51.6 kJ/mol

C#Cc1cnc(C=O)nc1 + hydrogen fluoride, F -> C#Cc1cnc(F)nc1 + formaldehyde, C=O; broken C-C in C#Cc1cnc(C=O)nc1 383.4, F-H in hydrogen fluoride, F 570.3; formed C-F in C#Cc1cnc(F)nc1 542.3, C-H in formaldehyde, C=O 368.5; ΔH 953.7 - 910.8 = 42.9 kJ/mol